## Bond lengths and angles, calculated (gas phase, atoms numbered as in the SMILES, hydrogens last)

### NC/C=C/C=C\C=C/C=O

bond: length (Å)
- N1-C2: 1.457
- C2-C3: 1.496
- C3=C4: 1.341
- C4-C5: 1.448
- C5=C6: 1.353
- C6-C7: 1.447
- C7=C8: 1.352
- C8-C9: 1.463
- C9=O10: 1.215

angle: value (degrees)
- N1-C2-C3: 112.3
- C2-C3-C4: 124.9
- C3-C4-C5: 122.0
- C4-C5-C6: 126.8
- C5-C6-C7: 124.5
- C6-C7-C8: 126.7
- C7-C8-C9: 125.1
- C8-C9-O10: 122.8

### NC/C=C/C=C\C=C\C=O

bond: length (Å)
- N1-C2: 1.463
- C2-C3: 1.493
- C3=C4: 1.341
- C4-C5: 1.448
- C5=C6: 1.352
- C6-C7: 1.443
- C7=C8: 1.347
- C8-C9: 1.461
- C9=O10: 1.213

angle: value (degrees)
- N1-C2-C3: 109.7
- C2-C3-C4: 124.1
- C3-C4-C5: 122.5
- C4-C5-C6: 126.6
- C5-C6-C7: 125.5
- C6-C7-C8: 123.8
- C7-C8-C9: 120.5
- C8-C9-O10: 124.3

### NC/C=C/C=C/C=C\CC(=O)O

bond: length (Å)
- N1-C2: 1.464
- C2-C3: 1.493
- C3=C4: 1.341
- C4-C5: 1.447
- C5=C6: 1.348
- C6-C7: 1.448
- C7=C8: 1.343
- C8-C9: 1.496
- C9-C10: 1.506
- C10=O11: 1.202
- C10-O12: 1.350

angle: value (degrees)
- N1-C2-C3: 109.8
- C2-C3-C4: 124.1
- C3-C4-C5: 123.8
- C4-C5-C6: 123.7
- C5-C6-C7: 123.1
- C6-C7-C8: 126.2
- C7-C8-C9: 125.1
- C8-C9-C10: 112.6
- C9-C10-O11: 126.4
- C9-C10-O12: 111.0
- O11-C10-O12: 122.6